Computed proton affinities (isolated molecules, 298.15 K, ±2 kJ/mol):

CC(C)(C)CNc1cccc(Br)c1

ion formed	atom	proton affinity (kJ/mol)
CC(C)(C)C[NH2+]c1cccc(Br)c1	N	921.0

COC1CC(C(C)C)CCC1(Cl)B(O)OCO

ion formed	atom	proton affinity (kJ/mol)
C[OH+]C1CC(C(C)C)CCC1(Cl)B(O)OCO	O	882.0
COC1CC(C(C)C)CCC1(Cl)B(O)OC[OH2+]	O	801.0
COC1CC(C(C)C)CCC1(Cl)B([OH2+])OCO	O	784.7

CS(=O)(=O)c1cccc(NCCN)c1

ion formed	atom	proton affinity (kJ/mol)
CS(=O)(=O)c1cccc(NCC[NH3+])c1	N	938.0
CS(=O)(=O)c1cccc([NH2+]CCN)c1	N	926.3

CSC12CCc3c[nH]cc3CC1CC(CCCc1nc[nH]n1)C2

ion formed	atom	proton affinity (kJ/mol)
CSC12CCc3c[nH]cc3CC1CC(CCCc1n[nH]c[nH+]1)C2	N	963.4
C[SH+]C12CCc3c[nH]cc3CC1CC(CCCc1nc[nH]n1)C2	S	916.6
CSC12CCc3c[nH]cc3CC1CC(CCCc1nc[nH][nH+]1)C2	N	910.5

COC(=O)C1COOC1

ion formed	atom	proton affinity (kJ/mol)
COC(=[OH+])C1COOC1	O	834.9
COC(=O)C1CO[OH+]C1	O	773.4
C[OH+]C(=O)C1COOC1	O	768.3

CC(=O)OC(F)CCO

ion formed	atom	proton affinity (kJ/mol)
CC(=[OH+])OC(F)CCO	O	857.2

C#Cc1cccc(C(=O)CF)c1

ion formed	atom	proton affinity (kJ/mol)
C#Cc1cccc(C(=[OH+])CF)c1	O	847.3

CC(=O)NCSC[N+](=O)[O-]

ion formed	atom	proton affinity (kJ/mol)
CC(=[OH+])NCSC[N+](=O)[O-]	O	884.6
CC(=O)NC[SH+]C[N+](=O)[O-]	S	793.8

C=CCC1CO1 (allyloxirane)

ion formed	atom	proton affinity (kJ/mol)
C=CCC1C[OH+]1	O	822.0

CC(=O)c1cc(Br)ccn1

ion formed	atom	proton affinity (kJ/mol)
CC(=O)c1cc(Br)cc[nH+]1	N	918.3
CC(=[OH+])c1cc(Br)ccn1	O	860.7

CC(=O)CNS(=O)(=O)c1cccc(CO)c1

ion formed	atom	proton affinity (kJ/mol)
CC(=[OH+])CNS(=O)(=O)c1cccc(CO)c1	O	873.2
CC(=O)CNS(=O)(=[OH+])c1cccc(CO)c1	O	869.4
CC(=O)CNS(=O)(=O)c1cccc(C[OH2+])c1	O	840.2